**Calculated proton affinities (isolated molecules, 298.15 K, from a machine-learned potential, ±0.6 kcal/mol)**

NCC1CCC1c1ccc([N+](=O)[O-])cc1:

| ion formed | atom | proton affinity (kcal/mol) |
| --- | --- | --- |
| [NH3+]CC1CCC1c1ccc([N+](=O)[O-])cc1 | N | 220.3 |

ON=CCNc1cccc(F)c1:

| ion formed | atom | proton affinity (kcal/mol) |
| --- | --- | --- |
| ON=CC[NH2+]c1cccc(F)c1 | N | 215.9 |
| O[NH+]=CCNc1cccc(F)c1 | N | 209.7 |